**Deprotonation enthalpies of NN1CCC(c2ccccc2)C1, calculated (isolated molecules, 298.15 K, from a machine-learned potential, ±2 kJ/mol)**

ion formed: atom; deprotonation enthalpy (kJ/mol)
[NH-]N1CCC(c2ccccc2)C1: N; 1620.5